Isomers of C13H20N2O2, calculated (isolated molecules, 298.15 K, ±0.7 kcal/mol)

isomer	relative enthalpy (kcal/mol)
C[C@H](Cc1ccc(N)cc1)OC(=O)CN(C)C	0.0
C[C@H](NCc1cccc(O)c1)O[C@@H]1CCCN1	12.7
N[C@H]1CCCNCC[C@@H]1Oc1cccc(O)c1	17.9
CO[C@H]1CC[C@@H](C(C)=O)[C@@H]1NCc1cc[nH]c1	21.1
COc1ccc(NCC2(NO)CCCC2)cc1	47.8